Computed enthalpies of isomers (isolated molecules, 298.15 K):

C9H10N4O4S (±3 kJ/mol):

isomer,relative enthalpy (kJ/mol)
COC(=O)[C@H](C(=O)Oc1nsc(C#N)n1)N(C)C,0
Cn1nc(CO)cc1C(=O)O[C@H](O)c1nncs1,10
CC[C@](C)(OC(=O)c1ccon1)Oc1nnns1,174
CS(=O)(=O)c1cc(/C=N/c2cnoc2)nn1CO,200

C10H12O2 (±0.9 kJ/mol):

isomer,relative enthalpy (kJ/mol)
C#CC/C(O)=C/C(=O)CC(=C)C,0
C#CC/C(O)=C\C(=O)CC(=C)C,36

C7H9F3O4S (±1 kJ/mol):

isomer,relative enthalpy (kJ/mol)
C=CO[C@H](/C=C/S(C)(=O)=O)OC(F)(F)F,0
C=CO[C@H](/C=C\S(C)(=O)=O)OC(F)(F)F,4

C17H19ClN2O3 (±4 kJ/mol):

isomer,relative enthalpy (kJ/mol)
NC[C@H](c1ccc(CCO)cc1Cl)[C@H](O)C(=O)c1ccccn1,0
O=C(CCc1ncc(Cl)o1)[C@H]1C[C@H](NO)CCc2ccccc21,154

C4H7N5O2S (±2 kJ/mol):

isomer,relative enthalpy (kJ/mol)
CC(=O)N[C@H](O)Nc1nnsn1,0
N[C@H](c1ncncn1)S(N)(=O)=O,10
NCc1cc(S(N)(=O)=O)nnn1,216
O=S(=O)(Nc1cn[nH]n1)[C@H]1CN1,221
O=S(=O)(NC1CC1)c1nn[nH]n1,270

C6H7ClO2 (±0.8 kJ/mol):

isomer,relative enthalpy (kJ/mol)
C=C(Cl)/C=C/CC(=O)O,0
C=C(Cl)/C=C\CC(=O)O,14

C8H13NO2 (±0.9 kJ/mol):

isomer,relative enthalpy (kJ/mol)
CC(=O)C[C@H]1C[C@H]1NC(C)=O,0
CC(=O)C[C@H]1C[C@@H]1NC(C)=O,3

C5H9NO2 (±1.5 kJ/mol):

isomer,relative enthalpy (kJ/mol)
CCC(=O)CC(N)=O,0
CC(=O)NCCC=O,40
NC/C=C\CC(=O)O,71
CCC(=N)C(=O)OC,81
C=CCOC(=O)NC,85
CCN(C=O)CC=O,93
CC(=O)C[C@H](N)C=O,93
CC(=O)N[C@H]1O[C@@H]1C,120
O=C[C@H]1CNCOC1,143
COC(=O)[C@H]1C[N@]1C,186
CO/C=C/[C@H](N)C=O,205
NC[C@H]1O[C@@H]1[C@@H]1CO1,309